# Calculated vibrations of CC(=O)N/C=C\N(C)CCN, C7H15N3O (gas phase, harmonic)

Vibrational wavenumbers, cm⁻¹: 46, 59, 77, 98, 119, 141, 169, 213, 224, 252, 303, 311, 359, 424, 441, 525, 552, 613, 620, 710, 736, 780, 796, 884, 926, 937, 947, 1006, 1011, 1051, 1061, 1081, 1114, 1140, 1152, 1171, 1221, 1248, 1292, 1308, 1342, 1356, 1395, 1405, 1417, 1430, 1461, 1485, 1497, 1503, 1504, 1512, 1516, 1570, 1637, 1728, 1757, 2965, 2981, 3003, 3055, 3084, 3086, 3112, 3131, 3139, 3149, 3159, 3244, 3454, 3499, 3587
Zero-point energy: 143.4 kcal/mol
Entropy at 298.15 K (vibrations below 60 cm^-1 counted as 60): 469.5 J/(mol K)
Rotational constants (GHz): 1.693, 0.667, 0.512